Acidities, calculated (gas phase, 298.15 K, from a machine-learned potential, ±0.5 kcal/mol)

**CC(=O)NC1CCNCC1**

ion formed	atom	deprotonation enthalpy (kcal/mol)
CC(=O)[N-]C1CCNCC1	N	358.0
[CH2-]C(=O)NC1CCNCC1	C	375.8
CC(=O)NC1CC[N-]CC1	N	383.2

**O=C(F)CB(O)O**

ion formed	atom	deprotonation enthalpy (kcal/mol)
O=C(F)[CH-]B(O)O	C	339.5
O=C(F)CB([O-])O	O	350.2

**C=CC(=C)CN**

ion formed	atom	deprotonation enthalpy (kcal/mol)
C=CC(=C)C[NH-]	N	391.7

**ON=Cc1cnncc1C(F)(F)F**

ion formed	atom	deprotonation enthalpy (kcal/mol)
[O-]N=Cc1cnncc1C(F)(F)F	O	331.3

**C=Cc1cncc(OC(C)=O)c1**

ion formed	atom	deprotonation enthalpy (kcal/mol)
C=Cc1cncc(OC([CH2-])=O)c1	C	357.5

**CC(C[N+](=O)[O-])[N+](=O)[O-]**

ion formed	atom	deprotonation enthalpy (kcal/mol)
CC([CH-][N+](=O)[O-])[N+](=O)[O-]	C	339.7
C[C-](C[N+](=O)[O-])[N+](=O)[O-]	C	340.7